Calculated vibrations (gas phase, harmonic)

COC(O)(Cc1ccc(C#N)cc1)OC, C11H13NO3

Frequencies (harmonic, cm-1): 20, 44, 68, 89, 121, 125, 150, 162, 195, 223, 239, 268, 285, 331, 348, 394, 411, 438, 487, 504, 548, 557, 592, 655, 678, 717, 756, 790, 841, 856, 865, 916, 974, 993, 1022, 1042, 1050, 1104, 1124, 1140, 1175, 1187, 1191, 1200, 1217, 1221, 1226, 1239, 1282, 1322, 1345, 1360, 1396, 1444, 1471, 1478, 1489, 1500, 1506, 1517, 1532, 1549, 1612, 1661, 2280, 3040, 3043, 3074, 3112, 3115, 3126, 3157, 3158, 3181, 3201, 3209, 3216, 3822
Zero-point energy: 141.5 kcal/mol
Entropy at 298.15 K (vibrations below 60 cm^-1 counted as 60): 512.7 J/(mol K)
Rotational constants (GHz): 1.699, 0.284, 0.268

CP(C)C(F)(F)[C@](C)(C(N)=O)c1nnns1, C7H11F2N4OPS

Frequencies (harmonic, cm-1): 34, 51, 58, 81, 97, 142, 172, 193, 198, 207, 227, 236, 250, 271, 286, 297, 307, 326, 362, 378, 393, 432, 458, 514, 577, 595, 616, 645, 660, 680, 694, 722, 729, 748, 820, 848, 879, 887, 920, 941, 981, 1011, 1045, 1070, 1100, 1117, 1141, 1184, 1186, 1254, 1283, 1319, 1335, 1380, 1420, 1452, 1466, 1472, 1479, 1493, 1496, 1504, 1635, 1756, 3041, 3043, 3058, 3126, 3129, 3137, 3149, 3157, 3172, 3522, 3694
Zero-point energy: 121.1 kcal/mol
Entropy at 298.15 K (vibrations below 60 cm^-1 counted as 60): 548.4 J/(mol K)
Rotational constants (GHz): 0.764, 0.343, 0.304

CP(C)C/C=C/C(C)(C)C, C9H19P

Frequencies (harmonic, cm-1): 31, 49, 68, 112, 180, 187, 197, 203, 238, 256, 270, 286, 298, 308, 341, 344, 385, 433, 463, 546, 676, 717, 730, 762, 809, 832, 847, 902, 921, 946, 953, 961, 963, 971, 1000, 1045, 1051, 1078, 1155, 1219, 1242, 1245, 1313, 1314, 1327, 1335, 1345, 1396, 1401, 1426, 1456, 1466, 1469, 1476, 1480, 1486, 1491, 1494, 1509, 1510, 1525, 1713, 3014, 3020, 3022, 3023, 3024, 3031, 3070, 3098, 3101, 3104, 3105, 3107, 3109, 3110, 3110, 3110, 3124, 3128, 3160
Zero-point energy: 162.6 kcal/mol
Entropy at 298.15 K (vibrations below 60 cm^-1 counted as 60): 483.2 J/(mol K)
Rotational constants (GHz): 2.424, 0.452, 0.432

CP(C)C/C=C\C(C)(C)C, C9H19P

Frequencies (harmonic, cm-1): 25, 48, 64, 124, 190, 198, 212, 225, 245, 258, 269, 291, 318, 340, 356, 376, 388, 415, 534, 630, 670, 706, 729, 749, 786, 819, 841, 881, 901, 946, 947, 956, 963, 965, 1008, 1018, 1052, 1061, 1168, 1220, 1245, 1249, 1278, 1313, 1328, 1346, 1396, 1400, 1420, 1444, 1465, 1467, 1474, 1478, 1482, 1486, 1491, 1500, 1510, 1515, 1531, 1698, 3020, 3022, 3023, 3025, 3030, 3032, 3097, 3098, 3104, 3107, 3109, 3109, 3110, 3111, 3121, 3124, 3128, 3130, 3147
Zero-point energy: 163.1 kcal/mol
Entropy at 298.15 K (vibrations below 60 cm^-1 counted as 60): 476.5 J/(mol K)
Rotational constants (GHz): 2.111, 0.552, 0.531

N[C@]1(Oc2nocc2S(N)(=O)=O)CCCCO1, C8H13N3O5S

Frequencies (harmonic, cm-1): 25, 86, 100, 112, 118, 143, 170, 196, 243, 278, 294, 328, 339, 351, 385, 389, 406, 462, 477, 507, 509, 528, 566, 581, 608, 615, 631, 667, 763, 793, 807, 841, 880, 882, 904, 909, 921, 922, 938, 958, 985, 1007, 1072, 1105, 1132, 1148, 1152, 1171, 1192, 1208, 1222, 1228, 1256, 1284, 1289, 1331, 1340, 1376, 1394, 1398, 1418, 1433, 1438, 1476, 1488, 1501, 1509, 1526, 1595, 1617, 1635, 3037, 3045, 3052, 3064, 3093, 3101, 3110, 3133, 3279, 3409, 3483, 3580, 3606
Zero-point energy: 148.0 kcal/mol
Entropy at 298.15 K (vibrations below 60 cm^-1 counted as 60): 506.5 J/(mol K)
Rotational constants (GHz): 0.833, 0.317, 0.263

CC(=O)Nc1cccc(C(=O)Nc2ccccc2)n1, C14H13N3O2

Frequencies (harmonic, cm-1): 25, 32, 37, 52, 56, 67, 92, 157, 163, 197, 244, 265, 288, 327, 352, 359, 413, 441, 500, 513, 546, 552, 586, 598, 626, 634, 658, 677, 706, 733, 746, 767, 779, 834, 846, 849, 872, 921, 928, 944, 984, 1006, 1006, 1014, 1016, 1024, 1036, 1050, 1059, 1097, 1107, 1160, 1172, 1173, 1198, 1249, 1262, 1272, 1326, 1330, 1345, 1359, 1404, 1431, 1476, 1479, 1496, 1498, 1534, 1559, 1584, 1627, 1642, 1649, 1654, 1749, 1768, 3056, 3133, 3167, 3168, 3187, 3196, 3199, 3210, 3233, 3253, 3262, 3574, 3631
Zero-point energy: 157.9 kcal/mol
Entropy at 298.15 K (vibrations below 60 cm^-1 counted as 60): 555.9 J/(mol K)
Rotational constants (GHz): 0.753, 0.169, 0.138